# Geometry of COc1cncc(CN[C@@H]2CCC[C@H](C(C)(C)CN(C)C)O2)n1, C17H30N4O2, computed (gas phase, Å, at the energy minimum)

53
COc1cncc(CN[C@@H]2CCC[C@H](C(C)(C)CN(C)C)O2)n1
C -0.9826 2.9461 2.8991
O -1.5633 4.0743 2.2483
C -2.0454 3.8555 1.0144
C -2.5785 4.9622 0.3321
N -3.0672 4.8377 -0.8878
C -3.0255 3.6114 -1.4324
C -2.5070 2.5211 -0.7564
C -2.4549 1.1566 -1.3834
N -1.2800 1.0274 -2.2490
C -0.0369 0.9335 -1.5476
C 1.1257 0.7954 -2.5094
C 2.4277 0.6298 -1.7342
C 2.3185 -0.5035 -0.7185
C 1.0910 -0.2862 0.1570
C 0.7959 -1.3350 1.2454
C -0.2117 -0.7207 2.2199
C 2.0740 -1.6835 2.0007
C 0.1520 -2.6052 0.6706
N 0.9968 -3.3673 -0.2503
C 0.3520 -3.5648 -1.5350
C 1.4098 -4.6387 0.3122
O -0.0702 -0.1891 -0.6639
N -2.0102 2.6484 0.4889
H -0.6440 3.3140 3.8614
H -0.1458 2.5594 2.3202
H -1.7141 2.1511 3.0265
H -2.5955 5.9357 0.8024
H -3.4178 3.5043 -2.4341
H -3.3349 1.0199 -2.0107
H -2.4725 0.4106 -0.5852
H -1.3849 0.2131 -2.8414
H 0.0863 1.8377 -0.9374
H 0.9467 -0.0852 -3.1342
H 1.1577 1.6687 -3.1605
H 3.2569 0.4499 -2.4189
H 2.6484 1.5649 -1.2096
H 3.2148 -0.5318 -0.0982
H 2.2331 -1.4688 -1.2159
H 1.2211 0.6799 0.6752
H 0.2432 0.1131 2.7575
H -0.5340 -1.4573 2.9577
H -1.0883 -0.3461 1.6913
H 1.8355 -2.3028 2.8675
H 2.5710 -0.7815 2.3638
H 2.7718 -2.2300 1.3687
H -0.7721 -2.3169 0.1671
H -0.1360 -3.2387 1.5190
H 0.0836 -2.5979 -1.9575
H -0.5607 -4.1768 -1.4600
H 1.0398 -4.0654 -2.2167
H 0.5575 -5.3103 0.5028
H 2.0911 -5.1395 -0.3751
H 1.9324 -4.4783 1.2533

Rotational constants (GHz): 0.442, 0.150, 0.134